Conformers, computed (gas phase, atoms numbered as in the SMILES, hydrogens last, machine-learned potential, ±0.4 kJ/mol)

N#CC[C@@H]1[C@H]2[C@@H](CCl)[C@@H]12

conformer,shape,relative energy (kJ/mol)
1,C2-C3-C4-C5 34°; C5-C6-C7-Cl8 152°,0.0
2,C2-C3-C4-C5 -86°; C5-C6-C7-Cl8 152°,1.9
3,C2-C3-C4-C5 -87°; C5-C6-C7-Cl8 -83°,3.2

N#CC[C@H]1[C@@H]2[C@@H](c3ccc([N+](=O)[O-])cc3)[C@H]12

conformer,shape,relative energy (kJ/mol)
1,C2-C3-C4-C5 -35°; C5-C6-C7-C8 -146°; C9-C10-N11-O12 -1°,0.0
2,C2-C3-C4-C5 -152°; C5-C6-C7-C8 -146°; C9-C10-N11-O12 -1°,4.1
3,C2-C3-C4-C5 -35°; C5-C6-C7-C8 127°; C9-C10-N11-O12 180°,10.4
4,C2-C3-C4-C5 -152°; C5-C6-C7-C8 140°; C9-C10-N11-O12 0°,12.2